**Reaction energies, computed (isolated molecules, 298.15 K, ±0.7 kcal/mol)**

{"reaction": "C#Cc1cccc2cc(S)[nH]c12 + O[N+](=O)[O-] (nitric acid) → C#Cc1cccc2c([N+](=O)[O-])c(S)[nH]c12 + O (water)", "type": "nitration of the aromatic ring with nitric acid", "reaction_enthalpy_kcal_per_mol": -31.7, "gibbs_energy_of_reaction_kcal_per_mol": -29.7, "log10_k": 21.7}
{"reaction": "C#Cc1cccc2cc(S)[nH]c12 + [H][H] (hydrogen) → C=Cc1cccc2cc(S)[nH]c12", "type": "hydrogenation of the C#C bond to C=C", "reaction_enthalpy_kcal_per_mol": -39.4, "gibbs_energy_of_reaction_kcal_per_mol": -30.3, "log10_k": 22.2}
{"reaction": "C#Cc1cccc2cc(S)[nH]c12 + ClCl (chlorine) → C#Cc1cc(Cl)cc2cc(S)[nH]c12 + Cl (hydrogen chloride)", "type": "chlorination of the aromatic ring", "reaction_enthalpy_kcal_per_mol": -28.7, "gibbs_energy_of_reaction_kcal_per_mol": -28.3, "log10_k": 20.7}
{"reaction": "C#Cc1cccc2cc(S)[nH]c12 + O[N+](=O)[O-] (nitric acid) → C#Cc1c([N+](=O)[O-])ccc2cc(S)[nH]c12 + O (water)", "type": "nitration of the aromatic ring with nitric acid", "reaction_enthalpy_kcal_per_mol": -26.7, "gibbs_energy_of_reaction_kcal_per_mol": -25.3, "log10_k": 18.5}
{"reaction": "O=C(CO)Cc1cccs1 + CN (methylamine) → CN=C(CO)Cc1cccs1 + O (water)", "type": "imine formation with methylamine", "reaction_enthalpy_kcal_per_mol": -1.9, "gibbs_energy_of_reaction_kcal_per_mol": -0.3, "log10_k": 0.2}
{"reaction": "O=C(CO)Cc1cccs1 + CO (methanol) → COC(O)(CO)Cc1cccs1", "type": "addition of methanol to the carbonyl group", "reaction_enthalpy_kcal_per_mol": -11.0, "gibbs_energy_of_reaction_kcal_per_mol": 2.7, "log10_k": -2.0}
{"reaction": "O=C(CO)Cc1cccs1 → O=CC(=O)Cc1cccs1 + [H][H] (hydrogen)", "type": "loss of hydrogen from the alcohol", "reaction_enthalpy_kcal_per_mol": 23.7, "gibbs_energy_of_reaction_kcal_per_mol": 14.8, "log10_k": -10.9}
{"reaction": "O=C(CO)Cc1cccs1 + C (methane) → CC(=O)CO + Cc1cccs1 (2-methylthiophene)", "type": "exchange of groups with methane", "reaction_enthalpy_kcal_per_mol": 0.9, "gibbs_energy_of_reaction_kcal_per_mol": -2.1, "log10_k": 1.6}